Computed electron affinities of radicals (isolated molecules, 298.15 K, ±0.02 eV)

radical	anion	electron affinity (eV)
[C]#Cc1ccncc1S(C)(=O)=O	[C-]#Cc1ccncc1S(C)(=O)=O	4.161
C#Cc1ccncc1S([CH2])(=O)=O	C#Cc1ccncc1S([CH2-])(=O)=O	2.636
[C]#Cc1ccncc1SC	[C-]#Cc1ccncc1SC	3.770
[C]#Cc1ccncc1[N+](=O)[O-]	[C-]#Cc1ccncc1[N+](=O)[O-]	4.007
[C]#Cc1cnccc1-c1ccccc1	[C-]#Cc1cnccc1-c1ccccc1	3.494
[C]#Cc1cnccc1C#N	[C-]#Cc1cnccc1C#N	3.865
[C]#Cc1cnccc1C(=O)O	[C-]#Cc1cnccc1C(=O)O	4.336
C#Cc1cnccc1C([O])=O	C#Cc1cnccc1C(=O)[O-]	3.910
[C]#Cc1cnccc1C(C)=O	[C-]#Cc1cnccc1C(C)=O	3.818
C#Cc1cnccc1C([CH2])=O	C#Cc1cnccc1C([CH2-])=O	2.364
[C]#Cc1cnccc1C(F)(F)F	[C-]#Cc1cnccc1C(F)(F)F	3.721
[C]#Cc1cnccc1C(N)=O	[C-]#Cc1cnccc1C(N)=O	4.041
C#Cc1cnccc1C([NH])=O	C#Cc1cnccc1C([NH-])=O	3.332
[C]#Cc1cnccc1C1CC1	[C-]#Cc1cnccc1C1CC1	3.384
[C]#Cc1cnccc1CC	[C-]#Cc1cnccc1CC	3.431
[C]#Cc1cnccc1NC(C)=O	[C-]#Cc1cnccc1NC(C)=O	3.773
C#Cc1cnccc1[N]C(C)=O	C#Cc1cnccc1[N-]C(C)=O	3.276
C#Cc1cnccc1NC([CH2])=O	C#Cc1cnccc1NC([CH2-])=O	2.326